Distorted molecules: computed positions (Å) and forces (meV/Å, ±9); atoms in the order of the SMILES, hydrogens last

COc1ccc(C/C(CC(C)=O)=N/O)cc1:

Energy above the relaxed shape: 5427 meV

atom x y z Fx Fy Fz
C1 -3.739 2.071 -1.626 2052 2719 -5358
O2 -3.363 0.794 -1.727 1995 -4858 3399
C3 -2.336 0.246 -0.635 -3625 6950 -4517
C4 -1.663 1.197 0.173 -6772 2348 -4448
C5 -1.021 0.710 1.155 7057 -388 5188
C6 -0.601 -0.592 1.025 1500 -1124 2288
C7 0.548 -1.204 1.900 -3605 -819 2002
C8 1.857 -1.045 1.240 -645 -3599 578
C9 2.473 0.215 1.095 2883 1768 -363
C10 2.095 0.973 -0.158 -518 -353 -320
C11 1.915 0.138 -1.350 -1241 -1400 -3694
O12 1.902 2.156 -0.228 153 887 785
N13 2.342 -2.200 0.998 2212 -699 -1380
O14 3.660 -2.072 0.297 -1504 1382 673
C15 -1.197 -1.317 0.063 7358 -10135 4342
C16 -2.023 -1.010 -0.830 -5149 -516 -4813
H17 -4.155 2.527 -0.800 -1309 153 2189
H18 -2.779 2.618 -1.862 -941 608 375
H19 -4.351 2.243 -2.603 528 -33 1973
H20 -2.088 2.207 0.165 632 -265 -159
H21 -0.336 1.344 1.816 -1616 -554 -502
H22 0.274 -2.358 2.236 981 2916 -1305
H23 0.455 -0.630 2.875 618 -516 -977
H24 2.149 0.736 1.969 344 1060 479
H25 3.631 0.065 1.056 -1991 377 203
H26 2.766 -0.649 -1.483 -1626 1408 133
H27 0.871 -0.433 -1.353 2226 927 469
H28 1.761 0.846 -2.300 822 -1539 2038
H29 4.022 -2.943 0.259 -159 -1001 236
H30 -0.778 -2.567 0.042 -1110 3618 70
H31 -2.527 -1.695 -1.531 449 677 413

CC(=O)CC(=O)CC#N:

Energy above the relaxed shape: 7543 meV

atom x y z Fx Fy Fz
C1 0.130 -2.329 0.147 -306 -10615 4724
C2 0.560 -1.242 -0.310 3815 19372 -7746
O3 0.756 -0.565 -1.602 -726 -5314 5991
C4 0.585 0.047 0.730 9561 -2570 -2918
C5 0.878 1.429 0.071 -14285 -10250 -1934
O6 1.513 2.257 0.321 11774 10582 3861
C7 -0.440 1.911 -0.652 -1083 -93 -4580
C8 -1.685 1.153 -0.490 -6619 -4757 3770
N9 -2.704 0.508 -0.057 7229 4513 -3295
H10 0.996 -2.615 1.098 -2884 591 -2362
H11 -0.907 -2.215 0.497 385 -401 223
H12 0.290 -3.064 -0.625 -617 -1021 34
H13 -0.060 -0.085 1.457 -3758 277 3343
H14 1.716 -0.118 1.371 -2934 161 -1594
H15 -0.146 1.748 -1.801 -718 543 2161
H16 -0.774 2.989 -0.568 1167 -1018 324